## Computed bond dissociation enthalpies (isolated molecules, 298.15 K, some bonds left out, ±2 kJ/mol)

### CC(=O)Oc1cc(C#N)n[nH]1

bond: radicals formed | bond dissociation enthalpy (kJ/mol)
C-C: CC(=O)Oc1c[c]n[nH]1 + [C]#N | 571
C-H: CC(=O)Oc1[c]c(C#N)n[nH]1 + hydrogen atom, [H] | 515
C-O: CC([O])=O + N#Cc1c[c][nH]n1 | 444
N-H: CC(=O)OC1=CC(C#N)=N[N]1 + hydrogen atom, [H] | 431
C-H: [CH2]C(=O)Oc1cc(C#N)n[nH]1 + hydrogen atom, [H] | 411
C-C: methyl radical, [CH3] + N#Cc1cc(O[C]=O)[nH]n1 | 410
C-O: acetyl radical, C[C]=O + N#Cc1cc([O])[nH]n1 | 289

### CC(=O)Oc1cc(C(N)=O)n[nH]1

C-H: CC(=O)Oc1[c]c(C(N)=O)n[nH]1 + hydrogen atom, [H] | 516
C-C: CC(=O)Oc1c[c]n[nH]1 + N[C]=O | 454
C-O: CC([O])=O + NC(=O)c1c[c][nH]n1 | 444
N-H: CC(=O)OC1=CC(C(N)=O)=N[N]1 + hydrogen atom, [H] | 430
C-N: CC(=O)Oc1cc([C]=O)n[nH]1 + amino radical, [NH2] | 429
C-H: [CH2]C(=O)Oc1cc(C(N)=O)n[nH]1 + hydrogen atom, [H] | 411
C-C: methyl radical, [CH3] + NC(=O)c1cc(O[C]=O)[nH]n1 | 407
C-O: acetyl radical, C[C]=O + NC(=O)c1cc([O])[nH]n1 | 285

### CC(=O)Oc1cc(C2CC2)n[nH]1

C-H: CC(=O)Oc1[c]c(C2CC2)n[nH]1 + hydrogen atom, [H] | 508
C-C: CC(=O)Oc1c[c]n[nH]1 + [CH]1CC1 | 496
C-H: CC(=O)Oc1cc(C2[CH]C2)n[nH]1 + hydrogen atom, [H] | 458
C-O: CC([O])=O + [c]1cc(C2CC2)n[nH]1 | 441
C-H: CC(=O)Oc1cc([C]2CC2)n[nH]1 + hydrogen atom, [H] | 424
C-H: [CH2]C(=O)Oc1cc(C2CC2)n[nH]1 + hydrogen atom, [H] | 410
N-H: CC(=O)OC1=CC(C2CC2)=N[N]1 + hydrogen atom, [H] | 406
C-C: methyl radical, [CH3] + O=[C]Oc1cc(C2CC2)n[nH]1 | 403
C-O: acetyl radical, C[C]=O + [O]c1cc(C2CC2)n[nH]1 | 271

### CC(=O)Oc1cc(C=O)[nH]n1

C-H: CC(=O)Oc1[c]c(C=O)[nH]n1 + hydrogen atom, [H] | 508
C-C: CC(=O)Oc1c[c][nH]n1 + formyl radical, [CH]=O | 445
N-H: CC(=O)OC1=N[N]C(C=O)=C1 + hydrogen atom, [H] | 439
C-O: CC([O])=O + O=Cc1c[c]n[nH]1 | 438
C-H: [CH2]C(=O)Oc1cc(C=O)[nH]n1 + hydrogen atom, [H] | 411
C-C: methyl radical, [CH3] + O=[C]Oc1cc(C=O)[nH]n1 | 398
C-H: CC(=O)Oc1cc([C]=O)[nH]n1 + hydrogen atom, [H] | 387
C-O: acetyl radical, C[C]=O + [O]c1cc(C=O)[nH]n1 | 318

### CC(=O)Oc1cc(CO)[nH]n1

C-H: CC(=O)Oc1[c]c(CO)[nH]n1 + hydrogen atom, [H] | 507
C-C: CC(=O)Oc1c[c][nH]n1 + [CH2]O | 448
O-H: CC(=O)Oc1cc(C[O])[nH]n1 + hydrogen atom, [H] | 441
C-O: CC([O])=O + OCc1c[c]n[nH]1 | 436
N-H: CC(=O)OC1=N[N]C(CO)=C1 + hydrogen atom, [H] | 426
C-H: [CH2]C(=O)Oc1cc(CO)[nH]n1 + hydrogen atom, [H] | 411
C-C: methyl radical, [CH3] + O=[C]Oc1cc(CO)[nH]n1 | 394
C-H: CC(=O)Oc1cc([CH]O)[nH]n1 + hydrogen atom, [H] | 353
C-O: [CH2]c1cc(OC(C)=O)n[nH]1 + hydroxyl radical, [OH] | 341
C-O: acetyl radical, C[C]=O + [O]c1cc(CO)[nH]n1 | 311

### CC(=O)Oc1cc(CO)n[nH]1

C-H: CC(=O)Oc1[c]c(CO)n[nH]1 + hydrogen atom, [H] | 509
O-H: CC(=O)Oc1cc(C[O])n[nH]1 + hydrogen atom, [H] | 443
C-O: CC([O])=O + OCc1c[c][nH]n1 | 442
C-C: CC(=O)Oc1c[c]n[nH]1 + [CH2]O | 441
N-H: CC(=O)OC1=CC(CO)=N[N]1 + hydrogen atom, [H] | 423
C-H: [CH2]C(=O)Oc1cc(CO)n[nH]1 + hydrogen atom, [H] | 411
C-C: methyl radical, [CH3] + O=[C]Oc1cc(CO)n[nH]1 | 405
C-O: [CH2]c1cc(OC(C)=O)[nH]n1 + hydroxyl radical, [OH] | 352
C-H: CC(=O)Oc1cc([CH]O)n[nH]1 + hydrogen atom, [H] | 349
C-O: acetyl radical, C[C]=O + [O]c1cc(CO)n[nH]1 | 280

### CC(=O)Oc1cc(N)[nH]n1

C-H: CC(=O)Oc1[c]c(N)[nH]n1 + hydrogen atom, [H] | 507
C-N: CC(=O)Oc1c[c][nH]n1 + amino radical, [NH2] | 457
C-O: CC([O])=O + Nc1c[c]n[nH]1 | 434
C-H: [CH2]C(=O)Oc1cc(N)[nH]n1 + hydrogen atom, [H] | 411
C-C: methyl radical, [CH3] + Nc1cc(O[C]=O)n[nH]1 | 391
N-H: CC(=O)OC1=N[N]C(N)=C1 + hydrogen atom, [H] | 369
N-H: CC(=O)Oc1cc([NH])[nH]n1 + hydrogen atom, [H] | 352
C-O: acetyl radical, C[C]=O + Nc1cc([O])n[nH]1 | 303

### CC(=O)Oc1cc(O)[nH]n1

C-H: CC(=O)Oc1[c]c(O)[nH]n1 + hydrogen atom, [H] | 508
C-O: CC(=O)Oc1c[c][nH]n1 + hydroxyl radical, [OH] | 486
C-O: CC([O])=O + Oc1c[c]n[nH]1 | 435
C-H: [CH2]C(=O)Oc1cc(O)[nH]n1 + hydrogen atom, [H] | 411
C-C: methyl radical, [CH3] + O=[C]Oc1cc(O)[nH]n1 | 394
N-H: CC(=O)OC1=N[N]C(O)=C1 + hydrogen atom, [H] | 385
O-H: CC(=O)Oc1cc([O])[nH]n1 + hydrogen atom, [H] | 319
C-O: acetyl radical, C[C]=O + [O]c1cc(O)[nH]n1 | 305